# Bond strengths (calculated, gas phase, 298.15 K, some bonds left out, ±0.02 eV)

## CC(C)CC=CCCl

{"bond": "C-Cl", "radicals_formed": "[CH2]C=CCC(C)C + [Cl] (chlorine atom)", "bond_dissociation_enthalpy_ev": 3.032}
{"bond": "C-C", "radicals_formed": "C[CH]C (isopropyl radical) + [CH2]C=CCCl", "bond_dissociation_enthalpy_ev": 3.187}
{"bond": "C-H", "radicals_formed": "CC(C)CC=C[CH]Cl + [H] (hydrogen atom)", "bond_dissociation_enthalpy_ev": 3.669}
{"bond": "C-H", "radicals_formed": "CC(C)[CH]C=CCCl + [H] (hydrogen atom)", "bond_dissociation_enthalpy_ev": 3.711}
{"bond": "C-C", "radicals_formed": "[CH3] (methyl radical) + C[CH]CC=CCCl", "bond_dissociation_enthalpy_ev": 3.854}
{"bond": "C-H", "radicals_formed": "C[C](C)CC=CCCl + [H] (hydrogen atom)", "bond_dissociation_enthalpy_ev": 4.217}
{"bond": "C-C", "radicals_formed": "[CH]=CCC(C)C + [CH2]Cl", "bond_dissociation_enthalpy_ev": 4.332}
{"bond": "C-H", "radicals_formed": "[CH2]C(C)CC=CCCl + [H] (hydrogen atom)", "bond_dissociation_enthalpy_ev": 4.415}
{"bond": "C-C", "radicals_formed": "[CH2]C(C)C + [CH]=CCCl", "bond_dissociation_enthalpy_ev": 4.438}
{"bond": "C-H", "radicals_formed": "CC(C)C[C]=CCCl + [H] (hydrogen atom)", "bond_dissociation_enthalpy_ev": 4.702}
{"bond": "C-H", "radicals_formed": "CC(C)CC=[C]CCl + [H] (hydrogen atom)", "bond_dissociation_enthalpy_ev": 4.719}

## COCN=CCN(C)C

{"bond": "C-N", "radicals_formed": "[CH2]C=NCOC + C[N]C", "bond_dissociation_enthalpy_ev": 2.953}
{"bond": "C-N", "radicals_formed": "[CH2]OC + CN(C)CC=[N]", "bond_dissociation_enthalpy_ev": 3.196}
{"bond": "C-O", "radicals_formed": "C[O] (methoxy radical) + [CH2]N=CCN(C)C", "bond_dissociation_enthalpy_ev": 3.302}
{"bond": "C-N", "radicals_formed": "C[N]CC=NCOC + [CH3] (methyl radical)", "bond_dissociation_enthalpy_ev": 3.422}
{"bond": "C-H", "radicals_formed": "COCN=C[CH]N(C)C + [H] (hydrogen atom)", "bond_dissociation_enthalpy_ev": 3.429}
{"bond": "C-H", "radicals_formed": "CO[CH]N=CCN(C)C + [H] (hydrogen atom)", "bond_dissociation_enthalpy_ev": 3.478}
{"bond": "C-C", "radicals_formed": "[CH]=NCOC + [CH2]N(C)C", "bond_dissociation_enthalpy_ev": 3.564}
{"bond": "C-O", "radicals_formed": "[CH3] (methyl radical) + CN(C)CC=NC[O]", "bond_dissociation_enthalpy_ev": 3.576}
{"bond": "C-H", "radicals_formed": "[CH2]N(C)CC=NCOC + [H] (hydrogen atom)", "bond_dissociation_enthalpy_ev": 4.020}
{"bond": "C-H", "radicals_formed": "[CH2]OCN=CCN(C)C + [H] (hydrogen atom)", "bond_dissociation_enthalpy_ev": 4.187}
{"bond": "C-H", "radicals_formed": "COCN=[C]CN(C)C + [H] (hydrogen atom)", "bond_dissociation_enthalpy_ev": 4.189}

## CCCSSCCN

{"bond": "C-S", "radicals_formed": "[CH2]CC + NCCS[S]", "bond_dissociation_enthalpy_ev": 2.582}
{"bond": "C-S", "radicals_formed": "CCCS[S] + [CH2]CN", "bond_dissociation_enthalpy_ev": 2.613}
{"bond": "S-S", "radicals_formed": "CCC[S] + NCC[S]", "bond_dissociation_enthalpy_ev": 2.860}
{"bond": "C-C", "radicals_formed": "[CH2]SSCCC + [CH2]N", "bond_dissociation_enthalpy_ev": 3.378}
{"bond": "C-C", "radicals_formed": "[CH2]C (ethyl radical) + [CH2]SSCCN", "bond_dissociation_enthalpy_ev": 3.628}
{"bond": "C-N", "radicals_formed": "[CH2]CSSCCC + [NH2] (amino radical)", "bond_dissociation_enthalpy_ev": 3.703}
{"bond": "C-C", "radicals_formed": "[CH3] (methyl radical) + [CH2]CSSCCN", "bond_dissociation_enthalpy_ev": 3.864}
{"bond": "C-H", "radicals_formed": "CCCSSC[CH]N + [H] (hydrogen atom)", "bond_dissociation_enthalpy_ev": 3.915}
{"bond": "C-H", "radicals_formed": "CC[CH]SSCCN + [H] (hydrogen atom)", "bond_dissociation_enthalpy_ev": 4.081}
{"bond": "C-H", "radicals_formed": "CCCSS[CH]CN + [H] (hydrogen atom)", "bond_dissociation_enthalpy_ev": 4.102}
{"bond": "C-H", "radicals_formed": "C[CH]CSSCCN + [H] (hydrogen atom)", "bond_dissociation_enthalpy_ev": 4.226}
{"bond": "N-H", "radicals_formed": "CCCSSCC[NH] + [H] (hydrogen atom)", "bond_dissociation_enthalpy_ev": 4.364}
{"bond": "C-H", "radicals_formed": "[CH2]CCSSCCN + [H] (hydrogen atom)", "bond_dissociation_enthalpy_ev": 4.399}

## CC(N)(O)C(=O)O

{"bond": "C-C", "radicals_formed": "[CH3] (methyl radical) + N[C](O)C(=O)O", "bond_dissociation_enthalpy_ev": 3.107}
{"bond": "C-N", "radicals_formed": "C[C](O)C(=O)O + [NH2] (amino radical)", "bond_dissociation_enthalpy_ev": 3.256}
{"bond": "C-O", "radicals_formed": "C[C](N)C(=O)O + [OH] (hydroxyl radical)", "bond_dissociation_enthalpy_ev": 3.527}
{"bond": "C-C", "radicals_formed": "C[C](N)O + O=[C]O", "bond_dissociation_enthalpy_ev": 3.815}
{"bond": "N-H", "radicals_formed": "CC([NH])(O)C(=O)O + [H] (hydrogen atom)", "bond_dissociation_enthalpy_ev": 4.473}
{"bond": "C-H", "radicals_formed": "[CH2]C(N)(O)C(=O)O + [H] (hydrogen atom)", "bond_dissociation_enthalpy_ev": 4.479}
{"bond": "O-H", "radicals_formed": "CC(N)([O])C(=O)O + [H] (hydrogen atom)", "bond_dissociation_enthalpy_ev": 4.746}
{"bond": "C-O", "radicals_formed": "CC(N)(O)[C]=O + [OH] (hydroxyl radical)", "bond_dissociation_enthalpy_ev": 4.809}

## O=C(S)C(=O)CF

{"bond": "C-C", "radicals_formed": "O=[C]S + O=[C]CF", "bond_dissociation_enthalpy_ev": 3.054}
{"bond": "C-S", "radicals_formed": "O=[C]C(=O)CF + [SH] (sulfanyl radical)", "bond_dissociation_enthalpy_ev": 3.197}
{"bond": "C-C", "radicals_formed": "O=[C]C(=O)S + [CH2]F", "bond_dissociation_enthalpy_ev": 3.667}
{"bond": "C-H", "radicals_formed": "O=C(S)C(=O)[CH]F + [H] (hydrogen atom)", "bond_dissociation_enthalpy_ev": 3.866}
{"bond": "S-H", "radicals_formed": "O=C([S])C(=O)CF + [H] (hydrogen atom)", "bond_dissociation_enthalpy_ev": 3.906}
{"bond": "C-F", "radicals_formed": "[CH2]C(=O)C(=O)S + [F] (fluorine atom)", "bond_dissociation_enthalpy_ev": 4.361}

## C=CCC(=O)OC

{"bond": "C-C", "radicals_formed": "[CH2]C=C (allyl radical) + CO[C]=O", "bond_dissociation_enthalpy_ev": 3.403}
{"bond": "C-H", "radicals_formed": "C=C[CH]C(=O)OC + [H] (hydrogen atom)", "bond_dissociation_enthalpy_ev": 3.531}
{"bond": "C-O", "radicals_formed": "C=CCC([O])=O + [CH3] (methyl radical)", "bond_dissociation_enthalpy_ev": 3.808}
{"bond": "C-C", "radicals_formed": "[CH]=C (vinyl radical) + [CH2]C(=O)OC", "bond_dissociation_enthalpy_ev": 4.172}
{"bond": "C-H", "radicals_formed": "[CH2]OC(=O)CC=C + [H] (hydrogen atom)", "bond_dissociation_enthalpy_ev": 4.314}
{"bond": "C-O", "radicals_formed": "C=CC[C]=O + C[O] (methoxy radical)", "bond_dissociation_enthalpy_ev": 4.339}
{"bond": "C-H", "radicals_formed": "C=[C]CC(=O)OC + [H] (hydrogen atom)", "bond_dissociation_enthalpy_ev": 4.732}
{"bond": "C-H", "radicals_formed": "[CH]=CCC(=O)OC + [H] (hydrogen atom)", "bond_dissociation_enthalpy_ev": 4.825}